# Enthalpies of isomers of C10H15NS (calculated, gas phase, 298.15 K, ±0.01 eV)

isomer	enthalpy above the lowest of these (eV)
CC(C)(C)C/N=C\c1cccs1	0.169
CC(C)(C)C/N=C/c1cccs1	0.000